Vibrations of CCO[C@H]1C[C@@H]2CC[C@]2(NC)CN1, C10H20N2O, calculated (isolated molecules, harmonic)

Harmonic vibrations (cm^-1): 45, 64, 96, 108, 148, 173, 212, 220, 250, 256, 297, 304, 342, 382, 406, 456, 499, 536, 561, 603, 699, 715, 801, 807, 822, 838, 867, 895, 911, 936, 949, 984, 1021, 1039, 1058, 1077, 1090, 1123, 1134, 1143, 1150, 1163, 1168, 1178, 1190, 1192, 1206, 1245, 1253, 1268, 1272, 1301, 1310, 1327, 1342, 1352, 1385, 1397, 1404, 1411, 1444, 1459, 1475, 1480, 1490, 1491, 1492, 1496, 1506, 1510, 1513, 1528, 1538, 2962, 2984, 2993, 3024, 3038, 3042, 3048, 3049, 3070, 3070, 3084, 3085, 3096, 3106, 3127, 3128, 3129, 3132, 3478, 3519
Zero-point energy: 8.181 eV
Entropy at 298.15 K (vibrations below 60 cm^-1 counted as 60): 475.4 J/(mol K)
Rotational constants (GHz): 1.621, 0.432, 0.387